Reaction enthalpies from bond strengths, calculated (isolated molecules, 298.15 K, bond dissociation enthalpies in kcal/mol, ±0.6 kcal/mol):

C#CC(F)(F)c1cccc(O)c1 + Cl → C#CC(F)(F)c1ccc(Cl)c(O)c1 + [H][H]; broken C-H in C#CC(F)(F)c1cccc(O)c1 113.8, Cl-H in Cl 103.0; formed C-Cl in C#CC(F)(F)c1ccc(Cl)c(O)c1 98.8, H-H in [H][H] 104.1; ΔH 216.8 - 202.9 = 13.9 kcal/mol